Bond dissociation enthalpy by substituent, computed (isolated molecules, 298.15 K, ±0.03 eV)

substituent	molecule	product	bond dissociation enthalpy (eV)
hydroxy	NC(=O)C(O)NC(=O)c1ccccc1	NC(=O)C(O)NC(=O)c1[c]cccc1 + [H]	4.820
chloro	NC(=O)C(Cl)NC(=O)c1ccccc1	NC(=O)C(Cl)NC(=O)c1[c]cccc1 + [H]	4.827
acetyl	CC(=O)C(NC(=O)c1ccccc1)C(N)=O	CC(=O)C(NC(=O)c1[c]cccc1)C(N)=O + [H]	4.831
trifluoromethyl	NC(=O)C(NC(=O)c1ccccc1)C(F)(F)F	NC(=O)C(NC(=O)c1[c]cccc1)C(F)(F)F + [H]	4.838
methylsulfonyl	CS(=O)(=O)C(NC(=O)c1ccccc1)C(N)=O	CS(=O)(=O)C(NC(=O)c1[c]cccc1)C(N)=O + [H]	4.844